Isomers (calculated, gas phase, 298.15 K)

C13H22N6O2 (±0.3 kcal/mol)

isomer: ΔH relative to the lowest isomer listed (kcal/mol)
OCCc1nnncc1CN[C@H]1NCC[C@@H]2CCN[C@]21O: 0.0
OCCc1nnncc1CN[C@H]1NCC[C@H]2CCN[C@@]21O: 0.2
OCCc1nnncc1CN[C@H]1NCC[C@@H]2CCN[C@@]21O: 1.1
OCCc1nnncc1CN[C@H]1NCC[C@H]2CCN[C@]21O: 3.5

C8H13NO3 (±0.5 kcal/mol)

C=CC[C@H](CC(N)=O)OC(C)=O: 0.0
COCC[C@H](CC#N)OC(C)=O: 18.3
C=C(CO/C=C/N(C)C)C(=O)O: 46.2

C11H11ClO (±0.2 kcal/mol)

O=C(/C=C/c1ccccc1)CCCl: 0.0
O=C(/C=C\c1ccccc1)CCCl: 4.6